## Calculated reaction enthalpies from bond strengths (gas phase, 298.15 K, bond dissociation enthalpies in kcal/mol, ±0.5 kcal/mol)

C#CC1CCN(C#C)C1 + C (methane) -> C#CN1CCC(C)C1 + C#C (acetylene); broken C-C in C#CC1CCN(C#C)C1 122.1, C-H in C (methane) 104.7; formed C-C in C#CN1CCC(C)C1 87.7, C-H in C#C (acetylene) 133.2; ΔH 226.8 - 220.9 = 5.9 kcal/mol

C#CC1CCN(C(=O)O)C1 + CCl (chloromethane) -> C#CC (propyne) + O=C(O)N1CCC(Cl)C1; broken C-C in C#CC1CCN(C(=O)O)C1 123.4, C-Cl in CCl (chloromethane) 83.6; formed C-C in C#CC (propyne) 126.2, C-Cl in O=C(O)N1CCC(Cl)C1 83.9; ΔH 207.0 - 210.1 = -3.1 kcal/mol